Tautomers (computed, isolated molecules, 298.15 K, ±0.4 to 0.8 kcal/mol)

| tautomer A | tautomer B | ΔH (A to B) (kcal/mol) | ΔG (A to B) (kcal/mol) |
| --- | --- | --- | --- |
| C=C(O)CC(=O)NCC(C)(C)C | CC(=O)CC(=O)NCC(C)(C)C | -10.2 | -11.0 |
| C=C(O)C=C(O)NCC(C)(C)C | CC(=O)CC(=O)NCC(C)(C)C | -30.0 | -30.5 |
| CC(O)=CC(=O)NCC(C)(C)C | CC(=O)CC(=O)NCC(C)(C)C | 1.3 | 0.5 |
| N=C(O)CC(=O)c1cccc(CN)c1 | NCc1cccc(C(=O)CC(N)=O)c1 | -12.6 | -13.0 |
| N=C(O)C=C(O)c1cccc(CN)c1 | NCc1cccc(C(=O)CC(N)=O)c1 | -13.2 | -14.1 |
| NCc1cccc(C(O)=CC(N)=O)c1 | NCc1cccc(C(=O)CC(N)=O)c1 | 0.9 | 1.1 |
| NCc1cccc(C(=O)C=C(N)O)c1 | NCc1cccc(C(=O)CC(N)=O)c1 | -3.5 | -4.3 |
| CS(=O)(=O)C=C(O)c1cccc(C2CC2)c1 | CS(=O)(=O)CC(=O)c1cccc(C2CC2)c1 | -3.7 | -4.0 |
| CSc1cocc1N=C(C)O | CSc1cocc1NC(C)=O | -9.7 | -10.3 |
| C=C(O)Nc1cocc1SC | CSc1cocc1NC(C)=O | -23.1 | -23.6 |
| O=[N+]([O-])c1ccc(CN=C(O)CC2CCC2)cc1 | O=C(CC1CCC1)NCc1ccc([N+](=O)[O-])cc1 | -13.2 | -13.7 |
| O=[N+]([O-])c1ccc(CNC(O)=CC2CCC2)cc1 | O=C(CC1CCC1)NCc1ccc([N+](=O)[O-])cc1 | -25.6 | -25.4 |
| C=C(O)NC1=CCCC1C(=C)C | C=C(C)C1CCC=C1NC(C)=O | -24.3 | -24.7 |
| C=C(C)C1CCC=C1N=C(C)O | C=C(C)C1CCC=C1NC(C)=O | -12.3 | -12.9 |
| CN=C(C=C(N)O)OC | CN=C(CC(N)=O)OC | -13.2 | -14.2 |
| CNC(=CC(=N)O)OC | CN=C(CC(N)=O)OC | -20.1 | -20.5 |
| CN=C(CC(=N)O)OC | CN=C(CC(N)=O)OC | -12.2 | -12.5 |
| CNC(=CC(N)=O)OC | CN=C(CC(N)=O)OC | 0.1 | -0.6 |
| NCOC(O)=NCCl | NCOC(=O)NCCl | -19.1 | -19.1 |
| OB(O)C=C(O)SCC1CCC1 | O=C(CB(O)O)SCC1CCC1 | -15.2 | -15.4 |
| CC(C)(C)c1c[nH]c2c1C=CC(=S)C2 | CC(C)(C)c1c[nH]c2cc(S)ccc12 | -19.1 | -19.6 |
| CC(C)(C)c1c[nH]c2c1=CCC(=S)C=2 | CC(C)(C)c1c[nH]c2cc(S)ccc12 | -26.8 | -27.1 |
| CC(C)(C)C1=CN=C2C=C(S)C=CC12 | CC(C)(C)c1c[nH]c2cc(S)ccc12 | -37.5 | -38.0 |
| CC(C)(C)C1=CN=C2C=C(S)CC=C12 | CC(C)(C)c1c[nH]c2cc(S)ccc12 | -29.8 | -30.0 |
| c1ncc2n[nH]cc2n1 | c1ncc2[nH]ncc2n1 | -3.2 | -3.4 |
| c1nc2cnnc-2c[nH]1 | c1ncc2[nH]ncc2n1 | -19.3 | -19.4 |
| c1ncc2nncc-2[nH]1 | c1ncc2[nH]ncc2n1 | -19.2 | -19.2 |
| OCCC1COC(O)=C1F | O=C1OCC(CCO)C1F | -28.0 | -27.6 |